# Bond lengths and angles (computed, isolated molecules, atoms numbered as in the SMILES, hydrogens last)

## CC(C)N1C[C@@H](Cc2ccccc2)CC1=O

bond     length (Å)
C1-C2    1.522
C2-C3    1.523
C2-N4    1.452
N4-C5    1.451
C5-C6    1.535
C6-C7    1.534
C7-C8    1.503
C8:C9    1.394
C9:C10   1.392
C10:C11  1.389
C11:C12  1.392
C12:C13  1.389
C6-C14   1.529
C14-C15  1.519
C15=O16  1.217
C15-N4   1.361
C13:C8   1.396

angle      value (degrees)
C1-C2-C3   111.7
C1-C2-N4   111.0
C3-C2-N4   110.7
C2-N4-C5   123.7
C2-N4-C15  122.6
C5-N4-C15  113.3
N4-C5-C6   103.0
C5-C6-C7   111.5
C5-C6-C14  102.5
C7-C6-C14  110.6
C6-C7-C8   113.0
C7-C8-C9   121.2
C7-C8-C13  120.3
C9-C8-C13  118.5

## CC(C)N1C[C@@H](Cl)CC1=O

bond    length (Å)
C1-C2   1.521
C2-C3   1.523
C2-N4   1.454
N4-C5   1.447
C5-C6   1.528
C6-Cl7  1.793
C6-C8   1.520
C8-C9   1.521
C9=O10  1.215
C9-N4   1.361

angle      value (degrees)
C1-C2-C3   112.0
C1-C2-N4   110.7
C3-C2-N4   110.6
C2-N4-C5   123.6
C2-N4-C9   122.7
C5-N4-C9   113.7
N4-C5-C6   103.1
C5-C6-Cl7  109.5
C5-C6-C8   103.7
Cl7-C6-C8  109.8
C6-C8-C9   103.7
C8-C9-O10  126.6
C8-C9-N4   107.2
O10-C9-N4  126.1

## CC(C)N1C[C@@H](S)CC1=O

bond    length (Å)
C1-C2   1.522
C2-C3   1.522
C2-N4   1.454
N4-C5   1.450
C5-C6   1.534
C6-S7   1.817
C6-C8   1.527
C8-C9   1.520
C9=O10  1.216
C9-N4   1.364

angle      value (degrees)
C1-C2-C3   111.8
C1-C2-N4   110.8
C3-C2-N4   110.9
C2-N4-C5   123.7
C2-N4-C9   122.4
C5-N4-C9   113.3
N4-C5-C6   102.6
C5-C6-S7   112.3
C5-C6-C8   102.8
S7-C6-C8   112.5
C6-C8-C9   103.6
C8-C9-O10  126.7
C8-C9-N4   107.3
O10-C9-N4  126.0